Bond dissociation enthalpies (computed, isolated molecules, 298.15 K, from a machine-learned potential, ±2 kJ/mol)

CC1CCC=CC1C1CC1

bond: radicals formed; bond dissociation enthalpy (kJ/mol)
C-H: CC1CCC=[C]C1C1CC1 + [H]; 458.9
C-H: CC1CC[C]=CC1C1CC1 + [H]; 456.8
C-H: CC1CCC=CC1C1[CH]C1 + [H]; 454.7
C-H: CC1CCC=CC1[C]1CC1 + [H]; 446.5
C-H: [CH2]C1CCC=CC1C1CC1 + [H]; 425.4
C-H: CC1[CH]CC=CC1C1CC1 + [H]; 413.8
C-H: C[C]1CCC=CC1C1CC1 + [H]; 406.8
C-C: [CH3] + [CH]1CCC=CC1C1CC1; 371.8
C-H: CC1C[CH]C=CC1C1CC1 + [H]; 350.7
C-C: CC1[CH]C=CCC1 + [CH]1CC1; 345.7
C-H: CC1CCC=C[C]1C1CC1 + [H]; 345.3

C=CC1CCCC(CC)N1

C-H: [CH]=CC1CCCC(CC)N1 + [H]; 464.7
C-H: C=[C]C1CCCC(CC)N1 + [H]; 456.8
C-H: C=CC1[CH]CCC(CC)N1 + [H]; 421.9
C-H: [CH2]CC1CCCC(C=C)N1 + [H]; 421.2
C-H: C=CC1CC[CH]C(CC)N1 + [H]; 420.9
C-H: C=CC1CCCC([CH]C)N1 + [H]; 416.7
C-H: C=CC1C[CH]CC(CC)N1 + [H]; 414.1
N-H: C=CC1CCCC(CC)[N]1 + [H]; 399.4
C-C: [CH]=C + CCC1CCC[CH]N1; 393.9
C-H: C=CC1CCC[C](CC)N1 + [H]; 382.5
C-C: [CH2]C1CCCC(C=C)N1 + [CH3]; 375.9
C-C: C=CC1CCC[CH]N1 + [CH2]C; 345.4
C-H: C=C[C]1CCCC(CC)N1 + [H]; 326.6

CP(C)C1=CCCC1C1CC1

C-H: CP(C)C1=[C]CCC1C1CC1 + [H]; 471.6
C-H: CP(C)C1=CCCC1C1[CH]C1 + [H]; 452.2
C-H: CP(C)C1=CCCC1[C]1CC1 + [H]; 442.2
C-H: [CH2]P(C)C1=CCCC1C1CC1 + [H]; 408.1
C-H: CP(C)C1=CC[CH]C1C1CC1 + [H]; 406.4
C-P: C[P]C + [C]1=CCCC1C1CC1; 370.7
C-C: CP(C)C1=CCC[CH]1 + [CH]1CC1; 354.2
C-H: CP(C)C1=C[CH]CC1C1CC1 + [H]; 347.7
C-H: CP(C)C1=CCC[C]1C1CC1 + [H]; 344.5
C-P: [CH3] + C[P]C1=CCCC1C1CC1; 290.4

CNC(=O)CSC

N-H: C[N]C(=O)CSC + [H]; 452.9
C-N: C[NH] + CSC[C]=O; 411.2
C-N: [CH3] + CSCC([NH])=O; 402.5
C-H: [CH2]SCC(=O)NC + [H]; 396.3
C-H: [CH2]NC(=O)CSC + [H]; 391.0
C-H: CNC(=O)[CH]SC + [H]; 374.5
C-C: CN[C]=O + [CH2]SC; 340.7
C-S: CNC(=O)C[S] + [CH3]; 311.1
C-S: [CH2]C(=O)NC + C[S]; 297.1

FCc1cc(Br)n[nH]1

C-H: FCc1[c]c(Br)n[nH]1 + [H]; 510.4
C-C: [CH2]F + Brc1c[c][nH]n1; 460.4
N-H: FCC1=CC(Br)=N[N]1 + [H]; 431.5
C-F: [F] + [CH2]c1cc(Br)n[nH]1; 409.6
C-H: F[CH]c1cc(Br)n[nH]1 + [H]; 370.0
C-Br: FCc1c[c]n[nH]1 + [Br]; 353.9

c1ccc(C2=NOCC2)cc1

C-C: [c]1ccccc1 + [C]1=NOCC1; 505.6
C-H: [c]1ccc(C2=NOCC2)cc1 + [H]; 472.7
C-H: [c]1cccc(C2=NOCC2)c1 + [H]; 472.4
C-H: [c]1ccccc1C1=NOCC1 + [H]; 470.8
C-H: [CH]1CC(c2ccccc2)=NO1 + [H]; 389.5
C-H: [CH]1CON=C1c1ccccc1 + [H]; 352.4

COc1csc(C=O)n1

C-H: COc1[c]sc(C=O)n1 + [H]; 500.7
C-O: C[O] + O=Cc1n[c]cs1; 441.9
C-C: COc1cs[c]n1 + [CH]=O; 412.8
C-H: [CH2]Oc1csc(C=O)n1 + [H]; 412.7
C-H: COc1csc([C]=O)n1 + [H]; 386.7
C-O: [CH3] + [O]c1csc(C=O)n1; 269.1

O=C(CC1CC1)c1cccc(C2CC2)c1

C-C: O=C(CC1CC1)c1c[c]ccc1 + [CH]1CC1; 470.7
C-H: O=C(CC1CC1)c1c[c]cc(C2CC2)c1 + [H]; 470.0
C-H: O=C(CC1CC1)c1cc[c]c(C2CC2)c1 + [H]; 469.2
C-H: O=C(CC1CC1)c1[c]ccc(C2CC2)c1 + [H]; 468.5
C-H: O=C(CC1CC1)c1[c]c(C2CC2)ccc1 + [H]; 463.3
C-H: O=C(CC1[CH]C1)c1cccc(C2CC2)c1 + [H]; 454.9
C-H: O=C(CC1CC1)c1cccc(C2[CH]C2)c1 + [H]; 453.0
C-H: O=C(C[C]1CC1)c1cccc(C2CC2)c1 + [H]; 444.4
C-H: O=C(CC1CC1)c1cccc([C]2CC2)c1 + [H]; 409.1
C-C: O=[C]CC1CC1 + [c]1cccc(C2CC2)c1; 407.8
C-C: [CH2]C(=O)c1cccc(C2CC2)c1 + [CH]1CC1; 385.9
C-H: O=C([CH]C1CC1)c1cccc(C2CC2)c1 + [H]; 367.2
C-C: O=[C]c1cccc(C2CC2)c1 + [CH2]C1CC1; 336.7